Conformers, computed (isolated molecules, atoms numbered as in the SMILES, hydrogens last, from a machine-learned potential, ±0.4 kJ/mol):

**N[C@@H]1CCCc2nnc(/C=N/[C@H]3C[C@H]4SCC[C@H]4O3)nc21**

conformer: shape, ΔE (kJ/mol)
- 1: H22-N1-C2-C3 -73°; N8-C9-C10-N11 -175°; C10-N11-C12-C13 -130°, 0.00
- 2: H22-N1-C2-C3 175°; N8-C9-C10-N11 -177°; C10-N11-C12-C13 -118°, 1.66
- 3: H22-N1-C2-C3 -71°; N8-C9-C10-N11 177°; C10-N11-C12-C13 114°, 2.37
- 4: H22-N1-C2-C3 -71°; N8-C9-C10-N11 177°; C10-N11-C12-C13 -119°, 2.47
- 5: H22-N1-C2-C3 171°; N8-C9-C10-N11 11°; C10-N11-C12-C13 -117°, 11.28

**N[C@@H]1CCCc2nnc(/C=N\[C@@H]3C[C@@H]4SCC[C@@H]4O3)nc21**

- 1: H22-N1-C2-C3 176°; N8-C9-C10-N11 15°; C10-N11-C12-C13 -90°, 0.00
- 2: H22-N1-C2-C3 -66°; N8-C9-C10-N11 10°; C10-N11-C12-C13 -87°, 1.42
- 3: H22-N1-C2-C3 -179°; N8-C9-C10-N11 13°; C10-N11-C12-C13 -88°, 3.03
- 4: H22-N1-C2-C3 175°; N8-C9-C10-N11 -79°; C10-N11-C12-C13 105°, 3.33
- 5: H22-N1-C2-C3 54°; N8-C9-C10-N11 -165°; C10-N11-C12-C13 -87°, 6.23

**C=C[C@@H]1OC[C@@](/C=C/[Si](C)(C)C)(S(=O)(=O)c2ccccc2)S1**

- 1: C1-C2-C3-O4 -134°; C5-C6-C7-C8 -128°; C7-C8-Si9-C10 -130°; C5-C6-S13-O14 -70°; C6-S13-C16-C17 91°, 0.00
- 2: C1-C2-C3-O4 2°; C5-C6-C7-C8 -123°; C7-C8-Si9-C10 2°; C5-C6-S13-O14 -66°; C6-S13-C16-C17 90°, 3.34
- 3: C1-C2-C3-O4 -7°; C5-C6-C7-C8 27°; C7-C8-Si9-C10 -118°; C5-C6-S13-O14 -178°; C6-S13-C16-C17 -92°, 9.89
- 4: C1-C2-C3-O4 -127°; C5-C6-C7-C8 33°; C7-C8-Si9-C10 -119°; C5-C6-S13-O14 -57°; C6-S13-C16-C17 94°, 11.35
- 5: C1-C2-C3-O4 -128°; C5-C6-C7-C8 23°; C7-C8-Si9-C10 -115°; C5-C6-S13-O14 58°; C6-S13-C16-C17 -88°, 11.38

**C=C[C@@H]1OC[C@](/C=C/[Si](C)(C)C)(S(=O)(=O)c2ccccc2)S1**

- 1: C1-C2-C3-O4 -132°; C5-C6-C7-C8 109°; C7-C8-Si9-C10 -123°; C5-C6-S13-O14 -178°; C6-S13-C16-C17 88°, 0.00
- 2: C1-C2-C3-O4 4°; C5-C6-C7-C8 119°; C7-C8-Si9-C10 -120°; C5-C6-S13-O14 57°; C6-S13-C16-C17 -91°, 3.28
- 3: C1-C2-C3-O4 -129°; C5-C6-C7-C8 -34°; C7-C8-Si9-C10 -125°; C5-C6-S13-O14 58°; C6-S13-C16-C17 86°, 5.09
- 4: C1-C2-C3-O4 11°; C5-C6-C7-C8 131°; C7-C8-Si9-C10 129°; C5-C6-S13-O14 75°; C6-S13-C16-C17 93°, 5.65